Conformers (calculated, isolated molecules, atoms numbered as in the SMILES, hydrogens last, ±0.4 kJ/mol)

**COC(CNC(C)=O)(OC)C(F)F**

conformer: shape | relative energy (kJ/mol)
- 1: C1-O2-C3-C4 176°; O2-C3-C4-N5 167°; C3-C4-N5-C6 -115°; C4-N5-C6-C7 180°; O2-C3-O9-C10 -58° | 0.0
- 2: C1-O2-C3-C4 176°; O2-C3-C4-N5 38°; C3-C4-N5-C6 120°; C4-N5-C6-C7 -180°; O2-C3-O9-C10 -70° | 4.2
- 3: C1-O2-C3-C4 61°; O2-C3-C4-N5 43°; C3-C4-N5-C6 -115°; C4-N5-C6-C7 175°; O2-C3-O9-C10 -54° | 7.5
- 4: C1-O2-C3-C4 -180°; O2-C3-C4-N5 61°; C3-C4-N5-C6 161°; C4-N5-C6-C7 177°; O2-C3-O9-C10 66° | 11.8
- 5: C1-O2-C3-C4 69°; O2-C3-C4-N5 56°; C3-C4-N5-C6 -102°; C4-N5-C6-C7 171°; O2-C3-O9-C10 57° | 13.8

**COC(CNC(C)=O)(OC)P(C)C**

- 1: C1-O2-C3-C4 -175°; O2-C3-C4-N5 65°; C3-C4-N5-C6 130°; C4-N5-C6-C7 -180°; O2-C3-O9-C10 60° | 0.0
- 2: C1-O2-C3-C4 -173°; O2-C3-C4-N5 -36°; C3-C4-N5-C6 -123°; C4-N5-C6-C7 179°; O2-C3-O9-C10 65° | 4.6
- 3: C1-O2-C3-C4 -60°; O2-C3-C4-N5 164°; C3-C4-N5-C6 129°; C4-N5-C6-C7 -178°; O2-C3-O9-C10 54° | 6.6
- 4: C1-O2-C3-C4 74°; O2-C3-C4-N5 55°; C3-C4-N5-C6 -100°; C4-N5-C6-C7 167°; O2-C3-O9-C10 52° | 8.4

**COC(CO)(CC(C)(C)C)OC**

- 1: C1-O2-C3-C4 -61°; O2-C3-C4-O5 -56°; C3-C4-O5-H18 40°; O2-C3-C6-C7 172°; C3-C6-C7-C8 162°; hydrogen bond O5-H···O2 2.28 Å | 0.0
- 2: C1-O2-C3-C4 179°; O2-C3-C4-O5 -42°; C3-C4-O5-H18 42°; O2-C3-C6-C7 -169°; C3-C6-C7-C8 -168°; hydrogen bond O5-H···O2 2.05 Å | 1.4
- 3: C1-O2-C3-C4 176°; O2-C3-C4-O5 -41°; C3-C4-O5-H18 43°; O2-C3-C6-C7 168°; C3-C6-C7-C8 164°; hydrogen bond O5-H···O2 2.05 Å | 2.6
- 4: C1-O2-C3-C4 54°; O2-C3-C4-O5 -80°; C3-C4-O5-H18 -41°; O2-C3-C6-C7 -56°; C3-C6-C7-C8 69°; hydrogen bond O5-H···O11 2.02 Å | 3.3
- 5: C1-O2-C3-C4 61°; O2-C3-C4-O5 -161°; C3-C4-O5-H18 46°; O2-C3-C6-C7 -173°; C3-C6-C7-C8 -172°; hydrogen bond O5-H···O11 2.11 Å | 6.0

**COC(CO)(CC(C)=O)OC**

- 1: C1-O2-C3-C4 -177°; O2-C3-C4-O5 79°; C3-C4-O5-H17 78°; O2-C3-C6-C7 -173°; C3-C6-C7-C8 -100°; hydrogen bond O5-H···O9 2.02 Å | 0.0
- 2: C1-O2-C3-C4 -60°; O2-C3-C4-O5 -157°; C3-C4-O5-H17 77°; O2-C3-C6-C7 64°; C3-C6-C7-C8 -103°; hydrogen bond O5-H···O9 1.98 Å | 5.7
- 3: C1-O2-C3-C4 180°; O2-C3-C4-O5 44°; C3-C4-O5-H17 -47°; O2-C3-C6-C7 174°; C3-C6-C7-C8 95°; hydrogen bond O5-H···O2 2.12 Å | 6.3
- 4: C1-O2-C3-C4 177°; O2-C3-C4-O5 -59°; C3-C4-O5-H17 55°; O2-C3-C6-C7 169°; C3-C6-C7-C8 64° | 13.2

**COC(CO)(CC(F)(F)F)OC**

- 1: C1-O2-C3-C4 55°; O2-C3-C4-O5 177°; C3-C4-O5-H18 59°; O2-C3-C6-C7 -67°; C3-C6-C7-F8 -65° | 0.0
- 2: C1-O2-C3-C4 -57°; O2-C3-C4-O5 76°; C3-C4-O5-H18 51°; O2-C3-C6-C7 -174°; C3-C6-C7-F8 -68° | 0.3
- 3: C1-O2-C3-C4 -50°; O2-C3-C4-O5 -40°; C3-C4-O5-H18 -80°; O2-C3-C6-C7 74°; C3-C6-C7-F8 -176° | 2.8
- 4: C1-O2-C3-C4 180°; O2-C3-C4-O5 -65°; C3-C4-O5-H18 59°; O2-C3-C6-C7 -107°; C3-C6-C7-F8 173° | 5.5
- 5: C1-O2-C3-C4 -42°; O2-C3-C4-O5 -51°; C3-C4-O5-H18 -49°; O2-C3-C6-C7 173°; C3-C6-C7-F8 -60° | 8.5

**COC(CO)(CC(N)=O)OC**

- 1: C1-O2-C3-C4 49°; O2-C3-C4-O5 46°; C3-C4-O5-H17 81°; O2-C3-C6-C7 -67°; C3-C6-C7-N8 86°; hydrogen bond O5-H···O9 2.08 Å | 0.0
- 2: C1-O2-C3-C4 177°; O2-C3-C4-O5 44°; C3-C4-O5-H17 -48°; O2-C3-C6-C7 165°; C3-C6-C7-N8 64°; hydrogen bond N8-H···O10 2.15 Å | 6.7
- 3: C1-O2-C3-C4 -60°; O2-C3-C4-O5 -158°; C3-C4-O5-H17 76°; O2-C3-C6-C7 68°; C3-C6-C7-N8 -98°; hydrogen bond O5-H···O9 1.94 Å | 7.5
- 4: C1-O2-C3-C4 164°; O2-C3-C4-O5 162°; C3-C4-O5-H17 -78°; O2-C3-C6-C7 -64°; C3-C6-C7-N8 100°; hydrogen bond O5-H···O9 1.94 Å | 12.9